Bonds broken and formed (computed, isolated molecules, 298.15 K, bond dissociation enthalpies in kJ/mol, ±1.9 kJ/mol)

Fc1ccsc1 + C → Cc1cscc1F + [H][H]; broken C-H in Fc1ccsc1 490.4, C-H in C 438.0; formed C-C in Cc1cscc1F 453.8, H-H in [H][H] 435.4; ΔH 928.4 - 889.2 = 39.2 kJ/mol

Fc1cscc1Br + Cl → Fc1c(Br)csc1Cl + [H][H]; broken C-H in Fc1cscc1Br 502.6, Cl-H in Cl 431.1; formed C-Cl in Fc1c(Br)csc1Cl 410.9, H-H in [H][H] 435.4; ΔH 933.7 - 846.3 = 87.4 kJ/mol

Fc1cscc1C(F)(F)F + [H][H] → F + FC(F)(F)c1ccsc1; broken F-C in Fc1cscc1C(F)(F)F 521.4, H-H in [H][H] 435.4; formed F-H in F 570.3, C-H in FC(F)(F)c1ccsc1 489.0; ΔH 956.8 - 1059.3 = -102.5 kJ/mol